Computed bond dissociation enthalpy by substituent (gas phase, 298.15 K, from a machine-learned potential, ±0.03 eV):

substituent,molecule,product,bond dissociation enthalpy (eV)
acetamido,CC(=O)NCOc1cccc(C(C)(C)C)c1,CC(=O)NCOc1cc[c]c(C(C)(C)C)c1 + [H],4.867
phenyl,CC(C)(C)c1cccc(OCc2ccccc2)c1,CC(C)(C)c1[c]ccc(OCc2ccccc2)c1 + [H],4.869
mercapto,CC(C)(C)c1cccc(OCS)c1,CC(C)(C)c1[c]ccc(OCS)c1 + [H],4.869
acetoxy,CC(=O)OCOc1cccc(C(C)(C)C)c1,CC(=O)OCOc1cc[c]c(C(C)(C)C)c1 + [H],4.870
ethyl,CCCOc1cccc(C(C)(C)C)c1,CCCOc1cc[c]c(C(C)(C)C)c1 + [H],4.871
methyl,CCOc1cccc(C(C)(C)C)c1,CCOc1cc[c]c(C(C)(C)C)c1 + [H],4.872
tert-butyl,CC(C)(C)COc1cccc(C(C)(C)C)c1,CC(C)(C)COc1cc[c]c(C(C)(C)C)c1 + [H],4.872
isopropyl,CC(C)COc1cccc(C(C)(C)C)c1,CC(C)COc1cc[c]c(C(C)(C)C)c1 + [H],4.872
carbamoyl,CC(C)(C)c1cccc(OCC(N)=O)c1,CC(C)(C)c1[c]ccc(OCC(N)=O)c1 + [H],4.873
hydroxymethyl,CC(C)(C)c1cccc(OCCO)c1,CC(C)(C)c1[c]ccc(OCCO)c1 + [H],4.874
nitro,CC(C)(C)c1cccc(OC[N+](=O)[O-])c1,CC(C)(C)c1[c]ccc(OC[N+](=O)[O-])c1 + [H],4.876
carboxy,CC(C)(C)c1cccc(OCC(=O)O)c1,CC(C)(C)c1[c]ccc(OCC(=O)O)c1 + [H],4.879